Computed forces (±0.009 eV/Å), one bond to hydrogen stretched or pressed. Atoms in the order of the SMILES, hydrogens last

| molecule | bond | relaxed length (Å) | length (Å) | force on H, away from its neighbour (eV/Å) | energy above the relaxed shape (eV) |
| --- | --- | --- | --- | --- | --- |
| CCC[C@@H](C#N)C1CCC1 | C8–H21 | 1.091 | 1.418 | -4.357 | 0.965 |
| C=C(C)CN(C)/C=C/P(C)C | C4–H18 | 1.091 | 0.961 | 6.310 | 0.363 |
| C=CC[C@@H](CCO)OC(C)=O | C6–H20 | 1.097 | 1.317 | -3.662 | 0.500 |
| O=C(O)CCNC(=O)CC(F)(F)F | O3–H14 | 0.965 | 0.887 | 5.098 | 0.181 |
| CCCC=C=COC(C)=O | C3–H17 | 1.091 | 1.308 | -3.891 | 0.522 |
| CC(C)[C@@H](O)[C@@H](C)O | C7–H21 | 1.088 | 1.195 | -2.671 | 0.160 |
| NC(=O)[C@@H]1CN1c1ccco1 | C5–H16 | 1.082 | 1.297 | -4.117 | 0.543 |